Conformers, calculated (gas phase, atoms numbered as in the SMILES, hydrogens last, ±0.4 kJ/mol)

CC(C)(N)CBr

conformer: shape, ΔE (kJ/mol)
1: C1-C2-N4-H13 -177°; C1-C2-C5-Br6 177°, 0.00
2: C1-C2-N4-H13 179°; C1-C2-C5-Br6 62°, 1.94
3: C1-C2-N4-H13 -47°; C1-C2-C5-Br6 -59°, 4.39
4: C1-C2-N4-H13 58°; C1-C2-C5-Br6 58°, 10.92

16
CC(C)(N)CBr conformer 1, 0.00 kJ/mol
C -0.101 -0.804 -1.314
C 0.007 -0.140 0.056
C 1.458 0.207 0.353
N -0.447 -1.100 1.056
C -0.855 1.124 -0.012
Br -0.950 2.088 1.679
H 0.242 -0.132 -2.101
H -1.133 -1.085 -1.530
H 0.510 -1.705 -1.330
H 1.846 0.908 -0.386
H 2.059 -0.700 0.331
H 1.555 0.663 1.338
H -0.435 -0.670 1.974
H -1.407 -1.370 0.875
H -0.466 1.838 -0.733
H -1.885 0.879 -0.256

16
CC(C)(N)CBr conformer 2, 1.94 kJ/mol
C -0.991 -1.061 -0.442
C -0.062 -0.015 0.151
C -0.621 1.385 -0.046
N 0.023 -0.261 1.595
C 1.348 -0.134 -0.432
Br 1.461 0.155 -2.361
H -1.109 -0.916 -1.513
H -0.597 -2.066 -0.276
H -1.966 -0.992 0.038
H 0.035 2.128 0.411
H -1.599 1.454 0.426
H -0.716 1.621 -1.104
H 0.641 0.409 2.037
H 0.395 -1.184 1.780
H 2.010 0.608 0.006
H 1.750 -1.130 -0.270

16
CC(C)(N)CBr conformer 3, 4.39 kJ/mol
C 0.546 0.936 0.970
C -0.148 -0.014 -0.000
C 0.035 0.457 -1.434
N -1.592 -0.117 0.254
C 0.341 -1.450 0.169
Br 2.254 -1.677 -0.109
H 0.400 0.605 2.000
H 0.121 1.935 0.869
H 1.617 0.996 0.783
H -0.470 -0.220 -2.123
H 1.091 0.503 -1.694
H -0.390 1.454 -1.556
H -1.762 -0.253 1.244
H -2.047 0.751 -0.001
H -0.149 -2.100 -0.549
H 0.152 -1.808 1.178

16
CC(C)(N)CBr conformer 4, 10.92 kJ/mol
C 0.947 0.138 -1.165
C 0.072 0.076 0.078
C -1.346 0.553 -0.264
N 0.701 0.885 1.118
C -0.075 -1.352 0.590
Br 1.599 -2.230 1.035
H 0.532 -0.481 -1.960
H 1.954 -0.203 -0.940
H 1.000 1.165 -1.528
H -1.801 -0.062 -1.041
H -1.309 1.582 -0.623
H -1.986 0.523 0.618
H 0.816 1.836 0.791
H 0.112 0.926 1.941
H -0.664 -1.374 1.504
H -0.549 -1.981 -0.157

CS(=O)(=O)[C@@H]1CCC[C@@H]2CCN[C@]21NCCOc1ccccn1

1: C1-S2-C5-C6 50°; N12-C13-N14-C15 -17°; C13-N14-C15-C16 91°; N14-C15-C16-O17 66°; C15-C16-O17-C18 78°; S2 on C5 equatorial; C10 on C9 equatorial; N12 on C13 equatorial; N14 on C13 axial; hydrogen bond N12-H···O3 2.23 Å, 0.00
2: C1-S2-C5-C6 178°; N12-C13-N14-C15 42°; C13-N14-C15-C16 -81°; N14-C15-C16-O17 -54°; C15-C16-O17-C18 173°; S2 on C5 equatorial; C10 on C9 equatorial; N12 on C13 equatorial; N14 on C13 axial, 2.22
3: C1-S2-C5-C6 -85°; N12-C13-N14-C15 175°; C13-N14-C15-C16 -174°; N14-C15-C16-O17 60°; C15-C16-O17-C18 78°; S2 on C5 equatorial; C10 on C9 equatorial; N12 on C13 equatorial; N14 on C13 axial; hydrogen bond N12-H···O3 2.30 Å, 5.20
4: C1-S2-C5-C6 71°; N12-C13-N14-C15 -8°; C13-N14-C15-C16 176°; N14-C15-C16-O17 178°; C15-C16-O17-C18 179°; S2 on C5 equatorial; C10 on C9 equatorial; N12 on C13 equatorial; N14 on C13 axial; hydrogen bond N12-H···O3 2.26 Å, 6.14
5: C1-S2-C5-C6 -77°; N12-C13-N14-C15 -57°; C13-N14-C15-C16 178°; N14-C15-C16-O17 59°; C15-C16-O17-C18 79°; S2 on C5 equatorial; C10 on C9 equatorial; N12 on C13 equatorial; N14 on C13 axial; hydrogen bond N12-H···O4 2.18 Å, 12.19